# Conformers of N#Cc1ccc(/C=C\C=C\Cl)cc1 (calculated, isolated molecules, atoms numbered as in the SMILES, hydrogens last, from a machine-learned potential, ±0.4 kJ/mol)

conformer: shape, relative energy (kJ/mol)
1: C5-C6-C7-C8 -41°; C7-C8-C9-C10 175°, 0.00
2: C5-C6-C7-C8 141°; C7-C8-C9-C10 -42°, 15.10